Reaction energies, calculated (isolated molecules, 298.15 K, ±3 kJ/mol)

reaction: heat of reaction (kJ/mol)
- CN(C)CNc1cccc(N)c1 + ClCl → CN(C)CNc1cccc(N)c1Cl + Cl: -130
- CN(C)CNc1cccc(O)c1 + O[N+](=O)[O-] → CN(C)CNc1cc(O)ccc1[N+](=O)[O-] + O: -144
- CN(C)c1cccc(NCBr)c1 + ClCl → CN(C)c1cccc(NC(Cl)Br)c1 + Cl: -103